Conformers (calculated, isolated molecules, atoms numbered as in the SMILES, hydrogens last, from a machine-learned potential, ±0.1 kcal/mol):

O=Cc1cccc(C2CC2)n1:

conformer: shape, energy above the lowest (kcal/mol)
- 1: O1-C2-C3-C4 0°; C6-C7-C8-C9 -35°, 0.00
- 2: O1-C2-C3-C4 0°; C6-C7-C8-C9 66°, 1.94
- 3: O1-C2-C3-C4 180°; C6-C7-C8-C9 -145°, 1.96

O=Cc1cccc(C=O)n1:

- 1: O1-C2-C3-C4 0°; C6-C7-C8-O9 0°, 0.00
- 2: O1-C2-C3-C4 -1°; C6-C7-C8-O9 179°, 4.14

O=Cc1cccc(F)n1:

- 1: O1-C2-C3-C4 0°, 0.00
- 2: O1-C2-C3-C4 180°, 3.93

O=[N+]([O-])c1cccc(S)n1:

- 1: O1-N2-C4-C5 -180°; C7-C8-S9-H14 180°, 0.00
- 2: O1-N2-C4-C5 179°; C7-C8-S9-H14 0°, 1.23

Oc1cccc(Br)n1:

- 1: H9-O1-C2-C3 -180°, 0.00
- 2: H9-O1-C2-C3 -1°, 4.87

Oc1cccc(C(F)(F)F)n1:

- 1: H12-O1-C2-C3 -180°; C5-C6-C7-F8 59°, 0.00
- 2: H12-O1-C2-C3 0°; C5-C6-C7-F8 120°, 4.02